Electron affinities of radicals, calculated (gas phase, 298.15 K, from a machine-learned potential, ±3 kJ/mol)

{"radical": "C=Cc1cccc2c1[N]C(C(F)(F)F)=C2", "anion": "C=Cc1cccc2cc(C(F)(F)F)[n-]c12", "electron_affinity_kj_per_mol": 297.2}